# Geometry and vibrations (computed, isolated molecules, Å, at the energy minimum)

## N[C@@]1(/C=N\O)C[C@@H](C(=O)c2nccnn2)CN1, C9H12N6O2

Harmonic vibrations (cm^-1): 21, 35, 48, 100, 122, 128, 152, 168, 237, 258, 291, 308, 320, 360, 388, 399, 410, 438, 475, 495, 570, 592, 634, 662, 710, 734, 788, 792, 821, 828, 849, 876, 881, 886, 905, 912, 940, 989, 1010, 1017, 1029, 1066, 1075, 1093, 1109, 1117, 1130, 1161, 1183, 1229, 1274, 1282, 1300, 1308, 1332, 1356, 1366, 1378, 1381, 1400, 1450, 1489, 1497, 1509, 1576, 1590, 1666, 1707, 1763, 3048, 3092, 3111, 3141, 3152, 3181, 3191, 3209, 3498, 3526, 3591, 3843
Zero-point energy: 142.9 kcal/mol
Entropy at 298.15 K (vibrations below 60 cm^-1 counted as 60): 511.9 J/(mol K)
Rotational constants (GHz): 1.293, 0.234, 0.215

29
N[C@@]1(/C=N\O)C[C@@H](C(=O)c2nccnn2)CN1 C9H12N6O2
H 1.9012 -3.0840 -2.6737
H 2.1755 -0.2239 -0.6253
N -2.1415 2.4524 2.6136
C 1.3856 -0.8751 -0.2578
H 0.0375 -1.0914 -3.2297
H 1.1739 -4.6761 0.7339
C 0.7418 -1.6692 -1.4157
N -1.3822 1.6965 1.8178
C -1.9536 3.7629 2.5807
H 0.1458 -0.2655 1.4366
N -0.6506 -1.9059 -1.0046
O 0.9835 -3.8353 0.3126
C 0.2177 -0.0951 0.3656
N 0.8133 -0.8627 -2.6215
C -0.9982 4.3490 1.7449
C 0.2813 1.3842 0.0971
H -1.8610 -0.8679 0.3756
H -0.8391 5.4194 1.7348
H 0.7748 0.1248 -2.4038
C -1.0605 -0.6782 -0.3328
O 0.8551 1.8643 -0.8539
C 1.4380 -2.9810 -1.7012
H -0.6515 -2.6630 -0.3315
H -1.4301 0.0299 -1.0764
H 1.8005 -1.5627 0.4729
N 1.5867 -4.0030 -0.9528
H -2.5786 4.3506 3.2373
C -0.5030 2.2945 1.0203
N -0.2624 3.6114 0.9372

## O[C@@H](c1ccccc1)[C@@H]1CCN[C@@H]2COCC[C@H]2C1, C16H23NO2

Harmonic vibrations (cm^-1): 27, 41, 54, 70, 90, 137, 180, 205, 219, 243, 256, 284, 294, 331, 349, 358, 384, 411, 412, 430, 452, 491, 502, 535, 554, 580, 626, 635, 666, 713, 779, 789, 809, 827, 837, 863, 874, 906, 915, 933, 939, 965, 991, 1003, 1008, 1018, 1020, 1037, 1049, 1057, 1075, 1077, 1100, 1104, 1127, 1140, 1148, 1172, 1173, 1180, 1196, 1197, 1206, 1222, 1228, 1239, 1273, 1293, 1303, 1308, 1309, 1319, 1326, 1340, 1348, 1350, 1358, 1378, 1381, 1386, 1390, 1399, 1409, 1419, 1424, 1433, 1482, 1483, 1489, 1500, 1502, 1506, 1507, 1511, 1531, 1633, 1652, 2939, 2953, 2974, 2978, 2981, 3004, 3016, 3025, 3029, 3040, 3075, 3077, 3079, 3081, 3095, 3108, 3169, 3179, 3188, 3197, 3207, 3508, 3835
Zero-point energy: 233.6 kcal/mol
Entropy at 298.15 K (vibrations below 60 cm^-1 counted as 60): 542.1 J/(mol K)
Rotational constants (GHz): 0.814, 0.190, 0.179

42
O[C@@H](c1ccccc1)[C@@H]1CCN[C@@H]2COCC[C@H]2C1 C16H23NO2
H -0.6150 -5.3258 3.2347
H 1.1069 -2.9528 -1.7113
C 0.6048 3.9378 0.1244
H -1.5422 3.1976 0.9804
H 0.4849 0.0763 -2.3552
H 0.6024 -0.2369 0.2630
C 2.3039 3.5482 -1.4428
C -0.2673 -0.3703 -0.3901
N -1.2823 2.3898 0.4281
C 0.5760 -3.8003 2.2999
H 0.4629 4.3414 1.1274
C -1.5554 1.1909 1.2159
H -1.1533 0.6221 -2.0522
C -0.3419 -2.8160 0.2914
H 1.8093 4.1789 -2.1934
H -2.4191 -5.1925 1.5460
C -0.5400 -4.6262 2.4143
C -1.5520 -0.0922 0.3980
H 1.3678 -3.8576 3.0335
H -0.8269 1.0816 2.0340
C -0.2306 -1.8322 -0.8469
O 1.0043 -2.0140 -1.5408
H -0.1470 2.6441 -2.0347
C 1.8735 2.1041 -1.6347
H 0.7492 1.9320 0.7608
C 0.6750 -2.9027 1.2448
H -2.3889 -0.0686 -0.3059
H 3.3799 3.6669 -1.5499
C -1.5528 -4.5508 1.4665
C -0.1561 0.5501 -1.6119
C -1.4503 -3.6499 0.4095
H -1.0698 -2.0003 -1.5349
H -1.7397 -0.9110 1.0960
O 1.9878 4.0298 -0.1459
H 0.0323 4.5513 -0.5855
H -2.2399 -3.5917 -0.3293
H 1.5464 -2.2687 1.1497
H 2.0957 1.7945 -2.6583
C 0.1236 2.4959 0.0531
H -2.5397 1.3063 1.6710
H 2.4444 1.4553 -0.9648
C 0.3793 1.9657 -1.3537

## O[C@@H](c1ccccc1)[C@@H]1CCN[C@H]2COCC[C@H]2C1, C16H23NO2

Harmonic vibrations (cm^-1): 27, 43, 53, 70, 119, 158, 165, 203, 219, 228, 264, 271, 309, 311, 335, 348, 392, 404, 412, 415, 456, 503, 532, 562, 575, 618, 626, 629, 677, 714, 762, 796, 816, 829, 843, 864, 873, 885, 920, 937, 945, 952, 984, 990, 992, 1007, 1016, 1018, 1030, 1049, 1067, 1076, 1094, 1096, 1124, 1136, 1146, 1151, 1172, 1181, 1195, 1203, 1215, 1225, 1230, 1245, 1264, 1283, 1300, 1308, 1312, 1321, 1325, 1334, 1348, 1354, 1358, 1374, 1379, 1390, 1394, 1407, 1409, 1412, 1426, 1433, 1480, 1485, 1490, 1494, 1499, 1506, 1516, 1520, 1530, 1632, 1653, 2932, 2966, 2986, 2995, 2998, 3028, 3034, 3038, 3040, 3065, 3077, 3082, 3086, 3089, 3096, 3107, 3164, 3181, 3190, 3198, 3207, 3537, 3833
Zero-point energy: 233.8 kcal/mol
Entropy at 298.15 K (vibrations below 60 cm^-1 counted as 60): 539.4 J/(mol K)
Rotational constants (GHz): 0.541, 0.263, 0.219

42
O[C@@H](c1ccccc1)[C@@H]1CCN[C@H]2COCC[C@H]2C1 C16H23NO2
H 1.4298 0.9280 -4.7084
C 1.2748 -1.6946 -0.8694
H 1.4958 -0.2705 3.5286
H -0.3611 1.5800 3.3214
C -1.0729 -1.1763 -3.8325
H 2.3681 0.0547 -2.6013
H 1.5553 0.2465 -0.0861
H -1.0987 -2.3858 -2.0559
H -0.0603 3.5400 1.8477
H 2.9783 0.1990 2.7156
C -0.3690 -0.2392 -4.5785
H 2.7088 -1.5369 1.2877
C 1.7302 -1.1199 1.5347
C -2.6855 1.7605 1.1362
H 0.8435 -3.5719 -1.1403
O -1.9474 2.8576 1.6484
C -0.5598 2.6410 1.4866
H 1.1565 -1.9358 1.9743
C -2.3401 0.4738 1.8672
H 1.8105 2.0578 2.5738
C -0.8384 0.1675 1.8087
C 1.0557 -0.6658 0.2424
C -0.0879 1.4213 2.2659
H -2.4921 1.6622 0.0613
C 1.9141 0.0288 2.5585
H -0.9969 -1.2946 0.2839
H -2.9062 -0.3552 1.4363
C 0.8724 0.2039 -4.1308
H -2.0372 -1.5256 -4.1740
C 1.3997 -0.2891 -2.9444
H 2.3580 -1.8112 -0.9974
H -0.6367 -0.6233 2.5361
O 0.7155 -2.9290 -0.4396
C -0.4386 -0.3663 0.4307
H -0.7799 0.1407 -5.5032
H -3.7356 2.0125 1.2688
C -0.5443 -1.6653 -2.6409
C 0.6954 -1.2242 -2.1849
N 1.3534 1.2943 2.0948
H -0.3104 2.5143 0.4261
H -2.6519 0.5806 2.9082
H -0.7649 0.3155 -0.3563

## O[C@@H](c1ccccc1)[C@H]1CCN[C@@H]2COCC[C@H]2C1, C16H23NO2

Harmonic vibrations (cm^-1): 33, 42, 45, 78, 107, 127, 166, 199, 214, 224, 262, 286, 299, 335, 342, 346, 356, 389, 411, 440, 444, 473, 513, 551, 571, 597, 627, 627, 639, 714, 718, 778, 811, 825, 836, 863, 874, 908, 924, 934, 944, 967, 991, 1001, 1008, 1018, 1023, 1041, 1044, 1053, 1076, 1085, 1098, 1101, 1112, 1135, 1144, 1158, 1173, 1182, 1196, 1200, 1209, 1216, 1228, 1236, 1275, 1282, 1284, 1304, 1311, 1322, 1327, 1337, 1345, 1349, 1354, 1379, 1382, 1385, 1391, 1396, 1402, 1406, 1422, 1424, 1478, 1487, 1490, 1496, 1497, 1508, 1510, 1513, 1531, 1633, 1652, 2961, 2966, 2975, 2980, 2998, 3010, 3023, 3025, 3031, 3036, 3062, 3073, 3079, 3098, 3105, 3123, 3169, 3180, 3188, 3197, 3207, 3530, 3835
Zero-point energy: 233.4 kcal/mol
Entropy at 298.15 K (vibrations below 60 cm^-1 counted as 60): 543.6 J/(mol K)
Rotational constants (GHz): 0.614, 0.223, 0.181

42
O[C@@H](c1ccccc1)[C@H]1CCN[C@@H]2COCC[C@H]2C1 C16H23NO2
H 3.6810 0.0359 -0.2687
H 2.4707 1.8096 -1.1925
H 1.1081 -0.4857 -1.0121
H 2.4867 -0.5071 4.0318
C 1.5606 -0.7920 3.5394
H -0.1123 2.1487 -1.8567
H 2.3369 -1.2843 0.9031
C 0.1844 1.1094 -2.0501
O 1.2240 1.0780 -3.0271
H -0.7086 -2.0129 3.6966
N 2.5626 -0.4282 1.3914
C 0.0655 -0.3408 1.5843
O 0.5062 -0.5250 4.4410
C 0.7814 0.5312 -0.7636
H -4.3881 0.6690 -2.8853
H 3.6968 1.2664 0.9754
C -3.2660 -1.0904 -3.3869
H -1.4826 -0.7453 4.6642
H -0.4972 1.5048 0.6474
H 0.0981 -1.4022 1.2969
H 0.0973 -1.3995 -3.0630
H 1.6249 2.1896 0.2950
C 1.9887 1.3638 -0.3227
C -2.0006 -1.6701 -3.4369
C -2.2922 0.9256 -2.4992
C 3.0483 0.5667 0.4436
H -1.2091 0.0705 -0.0617
C -0.7339 -0.9331 3.8973
C -0.8875 -0.9543 -3.0153
H -2.4051 1.9391 -2.1350
H -4.1314 -1.6487 -3.7148
H -1.1515 0.8876 2.8663
H -1.8833 -2.6797 -3.8052
C 1.4286 -0.0390 2.2192
H -1.9971 -0.5127 2.2098
C -3.4100 0.2102 -2.9201
H 1.6049 -1.8698 3.3239
C -1.0252 0.3496 -2.5352
C -0.2771 0.4755 0.3396
C -1.0441 -0.1732 2.6234
H 1.5058 1.0320 2.4324
H 0.8415 1.3308 -3.8701

## CS(=O)(=O)C[C@@H](N)CO, C4H11NO3S

Harmonic vibrations (cm^-1): 49, 79, 142, 163, 200, 252, 264, 289, 315, 343, 360, 446, 476, 521, 546, 575, 715, 791, 867, 884, 940, 969, 977, 1015, 1062, 1107, 1120, 1177, 1187, 1218, 1259, 1312, 1352, 1356, 1374, 1381, 1418, 1444, 1456, 1463, 1466, 1519, 1671, 2971, 3046, 3054, 3064, 3092, 3109, 3169, 3178, 3489, 3579, 3741
Zero-point energy: 104.4 kcal/mol
Entropy at 298.15 K (vibrations below 60 cm^-1 counted as 60): 418.5 J/(mol K)
Rotational constants (GHz): 2.952, 0.729, 0.695

20
CS(=O)(=O)C[C@@H](N)CO C4H11NO3S
C -1.2570 -0.7658 -1.6469
H -0.4594 -0.9053 -2.3756
O -1.9976 -1.9591 -1.5907
H 3.0978 0.1907 1.7954
O 1.7170 2.4958 0.8996
H -1.8813 0.0722 -1.9868
N -1.7906 -0.3930 0.6643
C 0.1391 0.8628 -0.3648
C -0.6810 -0.4254 -0.2786
H 3.0289 0.1972 0.0128
C 2.4698 0.0132 0.9255
H -2.4553 -1.9337 -0.7409
O 0.4050 0.8669 2.2396
S 1.1560 1.1874 1.0566
H -0.5078 1.7399 -0.4326
H -1.4433 -0.2701 1.6067
H 0.8103 0.8719 -1.2258
H 2.0688 -0.9959 0.9558
H -0.0344 -1.2551 0.0169
H -2.3849 0.4052 0.4694

## COc1ccccc1C(=O)c1ccc(NC(C)=O)cc1, C16H15NO3

Harmonic vibrations (cm^-1): 23, 28, 37, 40, 61, 65, 96, 117, 124, 161, 183, 230, 244, 271, 291, 306, 341, 365, 387, 417, 454, 462, 514, 521, 535, 570, 579, 603, 620, 641, 665, 698, 728, 747, 766, 790, 814, 840, 850, 866, 877, 946, 964, 972, 981, 995, 999, 1018, 1036, 1057, 1062, 1080, 1134, 1135, 1175, 1179, 1182, 1201, 1213, 1256, 1268, 1279, 1297, 1327, 1332, 1341, 1351, 1404, 1434, 1473, 1478, 1493, 1498, 1506, 1515, 1530, 1542, 1563, 1631, 1637, 1649, 1655, 1711, 1765, 3024, 3054, 3094, 3129, 3161, 3166, 3166, 3188, 3190, 3196, 3209, 3212, 3223, 3259, 3636
Zero-point energy: 174.5 kcal/mol
Entropy at 298.15 K (vibrations below 60 cm^-1 counted as 60): 586.1 J/(mol K)
Rotational constants (GHz): 0.703, 0.167, 0.152

35
COc1ccccc1C(=O)c1ccc(NC(C)=O)cc1 C16H15NO3
H 0.2802 1.5507 1.8506
H 0.2697 -0.7408 0.9392
O -1.7594 -1.5124 -0.8045
C 1.2370 0.9193 -1.8444
H -3.7147 -2.2090 -0.7680
C 0.4943 -4.8866 0.0546
C 1.0348 -3.8026 -0.6271
O 0.2651 3.6075 2.6129
H 1.1639 4.4475 -0.2753
H 2.0576 -3.8231 -0.9770
H -1.2626 -5.6629 1.0088
C 0.8810 2.4428 -0.0052
C 0.2806 -2.6601 -0.8708
H 1.5179 0.7280 -2.8699
C 0.5357 0.0861 0.2951
C 0.6080 4.2859 1.6662
H -3.4556 -0.4527 -0.6881
C -0.8255 -4.8290 0.4777
H 0.6171 6.2931 0.8238
H 1.4996 3.0372 -1.9786
H 1.0951 -5.7624 0.2499
H 0.0933 6.1578 2.5171
C 0.5390 1.3718 0.8218
C 0.9372 -1.5293 -1.6013
C 0.7846 5.7821 1.7700
C 1.2303 2.2049 -1.3400
H -2.6411 -3.6951 0.5339
C -1.6103 -3.7086 0.2166
C -3.0947 -1.4165 -0.3462
H 1.7995 5.9938 2.1046
H -3.1400 -1.4578 0.7433
N 0.8974 3.7775 0.4244
O 1.5669 -1.7554 -2.6191
C -1.0610 -2.6241 -0.4636
C 0.8789 -0.1576 -1.0318